Interaction energies, computed (isolated molecules, molecules kept rigid in the shapes that they have in contact, zero with the same shapes far apart, ±0.1 kcal/mol):

C=COCS and dimethylamine (CNC), S···N:

| distance (Å) | energy (kcal/mol) |
| --- | --- |
| 3.02 | -3.1 |
| 3.22 | -5.7 |
| 3.42 | -6.3 |
| 3.62 | -5.9 |
| 3.82 | -5.2 |
| 4.12 | -4.0 |
| 4.42 | -3.0 |
| 4.92 | -1.8 |
| 5.42 | -1.0 |
| 6.42 | -0.4 |
| 7.42 | -0.2 |
| 9.42 | 0.0 |

C[S@@](=O)CN and methane (C), N···C:

| distance (Å) | energy (kcal/mol) |
| --- | --- |
| 3.28 | -0.8 |
| 3.48 | -1.5 |
| 3.68 | -1.7 |
| 3.88 | -1.6 |
| 4.08 | -1.4 |
| 4.38 | -1.0 |
| 4.68 | -0.8 |
| 5.18 | -0.4 |
| 5.68 | -0.2 |
| 6.68 | -0.1 |
| 7.68 | 0.0 |
| 9.68 | 0.0 |

C#CCCCCl and methane (C), C···C:

| distance (Å) | energy (kcal/mol) |
| --- | --- |
| 3.27 | -0.5 |
| 3.47 | -1.2 |
| 3.67 | -1.4 |
| 3.87 | -1.3 |
| 4.07 | -1.1 |
| 4.37 | -0.8 |
| 4.67 | -0.6 |
| 5.17 | -0.3 |
| 5.67 | -0.2 |
| 6.67 | -0.1 |
| 7.67 | 0.0 |
| 9.67 | 0.0 |

dimethyl ether (COC) and dimethyl sulfoxide (CS(C)=O), C···S:

| distance (Å) | energy (kcal/mol) |
| --- | --- |
| 3.70 | -2.8 |
| 3.90 | -5.3 |
| 4.10 | -5.9 |
| 4.30 | -5.6 |
| 4.50 | -4.9 |
| 4.80 | -3.8 |
| 5.10 | -2.8 |
| 5.60 | -1.7 |
| 6.10 | -1.1 |
| 7.10 | -0.4 |
| 8.10 | -0.2 |
| 10.10 | -0.1 |

pyrrole (c1cc[nH]c1) and ethylene oxide (C1CO1), H···O:

| distance (Å) | energy (kcal/mol) |
| --- | --- |
| 1.57 | -1.7 |
| 1.77 | -5.7 |
| 1.97 | -6.5 |
| 2.17 | -6.1 |
| 2.37 | -5.2 |
| 2.67 | -3.9 |
| 2.97 | -2.8 |
| 3.47 | -1.7 |
| 3.97 | -1.1 |
| 4.97 | -0.5 |
| 5.97 | -0.3 |
| 7.97 | -0.1 |

O=C(O)[C@@H](F)Cl and hydrogen bromide (Br), H···Br:

| distance (Å) | energy (kcal/mol) |
| --- | --- |
| 2.15 | -3.0 |
| 2.35 | -5.2 |
| 2.55 | -5.7 |
| 2.75 | -5.4 |
| 2.95 | -4.8 |
| 3.25 | -3.7 |
| 3.55 | -2.8 |
| 4.05 | -1.7 |
| 4.55 | -1.0 |
| 5.55 | -0.4 |
| 6.55 | -0.2 |
| 8.55 | -0.1 |